Isomers of C8H13BrO, computed (isolated molecules, 298.15 K, machine-learned potential, ±0.2 kcal/mol):

isomer	enthalpy above the lowest of these (kcal/mol)
C=CC[C@H](Br)CC[C@@H]1CO1	0.0
C=CC[C@H](Br)CC[C@H]1CO1	0.2